Conformers of N#CCc1cc([C@H](S)C=O)ccn1, calculated (gas phase, atoms numbered as in the SMILES, hydrogens last, ±0.1 kcal/mol)

conformer: shape, energy above the lowest (kcal/mol)
- 1: C2-C3-C4-C5 6°; C5-C6-C7-S8 53°; C6-C7-S8-H18 -178°; C6-C7-C9-O10 -130°, 0.00
- 2: C2-C3-C4-C5 2°; C5-C6-C7-S8 -129°; C6-C7-S8-H18 -179°; C6-C7-C9-O10 -132°, 0.06
- 3: C2-C3-C4-C5 -3°; C5-C6-C7-S8 -132°; C6-C7-S8-H18 -127°; C6-C7-C9-O10 127°, 0.19
- 4: C2-C3-C4-C5 -2°; C5-C6-C7-S8 52°; C6-C7-S8-H18 -120°; C6-C7-C9-O10 125°, 0.80